## Electron affinities of radicals, calculated (isolated molecules, 298.15 K, ±0.02 eV)

radical                     anion                        electron affinity (eV)
[NH]C(=O)CCCCC[N+](=O)[O-]  [NH-]C(=O)CCCCC[N+](=O)[O-]  3.226
NC(=O)[CH]CCCC[N+](=O)[O-]  NC(=O)[CH-]CCCC[N+](=O)[O-]  1.852
[CH2]S(=O)(=O)c1ccc(S)cn1   [CH2-]S(=O)(=O)c1ccc(S)cn1   2.489
CS(=O)(=O)c1ccc([S])cn1     CS(=O)(=O)c1ccc([S-])cn1     3.238